**Bond lengths and angles of OCc1ccccc1OC[C@]1(CSc2cnoc2)SCCC[C@@H]1F, calculated (gas phase, atoms numbered as in the SMILES, hydrogens last)**

bond: length (Å)
O1-C2: 1.419
C2-C3: 1.506
C3:C4: 1.393
C4:C5: 1.391
C5:C6: 1.389
C6:C7: 1.391
C7:C8: 1.388
C8-O9: 1.382
O9-C10: 1.424
C10-C11: 1.529
C11-C12: 1.543
C12-S13: 1.815
S13-C14: 1.746
C14:C15: 1.426
C15:N16: 1.304
N16:O17: 1.399
O17:C18: 1.334
C11-S19: 1.824
S19-C20: 1.814
C20-C21: 1.519
C21-C22: 1.525
C22-C23: 1.512
C23-F24: 1.401
C8:C3: 1.395
C23-C11: 1.528
C18:C14: 1.358

angle: value (degrees)
O1-C2-C3: 113.1
C2-C3-C4: 121.2
C2-C3-C8: 120.9
C4-C3-C8: 117.9
C3-C4-C5: 121.3
C4-C5-C6: 119.8
C5-C6-C7: 119.9
C6-C7-C8: 119.6
C7-C8-O9: 119.9
C7-C8-C3: 121.6
O9-C8-C3: 118.5
C8-O9-C10: 112.5
O9-C10-C11: 111.3
C10-C11-C12: 104.2